Vibrations of C=C[C@H]1CC[C@H](C(C)=O)C[C@@H]1NC(C)=O, C12H19NO2 (computed, isolated molecules, harmonic)

Frequencies (harmonic, cm-1): 17, 41, 50, 61, 66, 77, 96, 145, 159, 175, 214, 234, 262, 299, 311, 330, 363, 384, 445, 464, 491, 511, 541, 591, 615, 640, 658, 687, 799, 863, 879, 915, 939, 941, 965, 970, 996, 1006, 1018, 1024, 1042, 1060, 1072, 1096, 1113, 1126, 1157, 1178, 1189, 1206, 1255, 1267, 1280, 1306, 1313, 1317, 1330, 1340, 1373, 1379, 1384, 1388, 1400, 1408, 1415, 1465, 1472, 1479, 1484, 1490, 1494, 1495, 1504, 1545, 1691, 1740, 1772, 3000, 3016, 3020, 3024, 3030, 3039, 3051, 3056, 3076, 3084, 3108, 3108, 3132, 3136, 3142, 3154, 3162, 3234, 3639
Zero-point energy: 185.1 kcal/mol
Entropy at 298.15 K (vibrations below 60 cm^-1 counted as 60): 549.8 J/(mol K)
Rotational constants (GHz): 0.765, 0.387, 0.284